Reaction enthalpies from bond strengths (computed, isolated molecules, 298.15 K, bond dissociation enthalpies in kcal/mol, machine-learned potential, ±0.4 kcal/mol)

C=NCN(C)C + hydrogen chloride (Cl) → C=NC(Cl)N(C)C + hydrogen ([H][H])
Broken: C-H in C=NCN(C)C 75.7, Cl-H in hydrogen chloride (Cl) 103.0
Formed: C-Cl in C=NC(Cl)N(C)C 66.5, H-H in hydrogen ([H][H]) 104.1
ΔH = 178.7 - 170.6 = 8.1 kcal/mol

C=NCP(C)C + hydrogen bromide (Br) → C=NCBr + CPC
Broken: C-P in C=NCP(C)C 60.9, Br-H in hydrogen bromide (Br) 87.2
Formed: C-Br in C=NCBr 56.7, P-H in CPC 80.1
ΔH = 148.1 - 136.8 = 11.3 kcal/mol